## Geometry and vibrations, calculated (isolated molecules, Å, at the energy minimum)

### C=C/C=C(\C)C(=O)SC, C7H10OS

19
C=C/C=C(\C)C(=O)SC
C 0.70 0.15 -3.51
C 0.03 -0.42 -2.50
C 0.20 0.01 -1.13
C -0.44 -0.49 -0.05
C -1.46 -1.58 -0.06
C -0.18 0.08 1.30
O -0.86 -0.23 2.26
S 1.19 1.20 1.48
C 0.97 1.57 3.22
H 1.40 0.96 -3.33
H 0.57 -0.19 -4.53
H -0.65 -1.23 -2.71
H 0.90 0.82 -0.98
H -2.43 -1.19 0.26
H -1.19 -2.37 0.64
H -1.58 -2.02 -1.05
H 0.01 2.04 3.39
H 1.04 0.65 3.81
H 1.78 2.24 3.49

Harmonic vibrations (cm^-1): 25, 92, 101, 120, 126, 134, 182, 230, 294, 336, 391, 405, 446, 545, 644, 701, 726, 748, 897, 919, 942, 977, 984, 1004, 1014, 1058, 1062, 1169, 1260, 1326, 1356, 1376, 1428, 1461, 1467, 1480, 1481, 1491, 1639, 1692, 1702, 3056, 3065, 3117, 3149, 3151, 3158, 3165, 3168, 3191, 3247
Zero-point energy: 400 kJ/mol
Entropy at 298.15 K (vibrations below 60 cm^-1 counted as 60): 434.5 J/(mol K)
Rotational constants (GHz): 2.394, 0.790, 0.600

### CC(C)[C@@H]1C[C@H]([N+](=O)[O-])Nc2c(C(N)=O)ncnc21, C11H15N5O3

34
CC(C)[C@@H]1C[C@H]([N+](=O)[O-])Nc2c(C(N)=O)ncnc21
C -0.81 2.43 -0.62
C -1.70 1.67 0.35
C -2.26 2.60 1.42
C -1.01 0.44 0.98
C 0.23 0.76 1.85
C 1.56 0.30 1.28
N 2.07 1.34 0.24
O 2.37 2.44 0.70
O 2.12 1.02 -0.93
N 1.51 -0.99 0.74
C 0.48 -1.31 -0.12
C 0.57 -2.32 -1.08
C 1.84 -3.10 -1.28
N 1.77 -4.02 -2.24
O 2.85 -2.89 -0.61
N -0.46 -2.64 -1.87
C -1.58 -1.96 -1.71
N -1.77 -0.97 -0.83
C -0.76 -0.64 -0.04
H 0.01 2.93 -0.11
H -1.39 3.21 -1.12
H -0.39 1.78 -1.39
H -2.54 1.26 -0.21
H -2.91 2.07 2.11
H -2.83 3.40 0.96
H -1.46 3.06 2.01
H -1.76 0.01 1.66
H 0.29 1.83 2.05
H 0.14 0.26 2.81
H 2.33 0.36 2.05
H 2.38 -1.46 0.50
H 2.59 -4.57 -2.45
H 0.92 -4.13 -2.76
H -2.41 -2.21 -2.35

Harmonic vibrations (cm^-1): 35, 48, 72, 84, 84, 106, 142, 173, 214, 237, 244, 273, 280, 290, 300, 326, 341, 372, 392, 410, 430, 462, 508, 528, 565, 566, 600, 618, 648, 655, 676, 710, 755, 781, 801, 834, 842, 856, 877, 916, 933, 947, 955, 969, 988, 1046, 1063, 1102, 1133, 1164, 1174, 1213, 1233, 1234, 1267, 1271, 1278, 1309, 1316, 1336, 1368, 1374, 1386, 1388, 1402, 1407, 1414, 1430, 1450, 1486, 1491, 1494, 1508, 1515, 1522, 1523, 1589, 1603, 1618, 1639, 1741, 3022, 3030, 3036, 3066, 3075, 3102, 3109, 3113, 3118, 3126, 3129, 3200, 3473, 3593, 3743
Zero-point energy: 719 kJ/mol
Entropy at 298.15 K (vibrations below 60 cm^-1 counted as 60): 548.4 J/(mol K)
Rotational constants (GHz): 0.619, 0.322, 0.246

### C#Cc1coc(-c2ccccc2)n1, C11H7NO

20
C#Cc1coc(-c2ccccc2)n1
C 3.36 -0.35 -3.97
C 2.48 -0.04 -3.20
C 1.45 0.33 -2.30
C 0.57 1.36 -2.40
O -0.24 1.33 -1.31
C 0.19 0.27 -0.59
C -0.49 -0.02 0.67
C -1.56 0.76 1.10
C -2.19 0.46 2.30
C -1.76 -0.61 3.07
C -0.69 -1.40 2.64
C -0.06 -1.11 1.44
N 1.18 -0.37 -1.12
H 4.13 -0.63 -4.64
H 0.41 2.13 -3.13
H -1.89 1.59 0.50
H -3.02 1.07 2.64
H -2.25 -0.84 4.01
H -0.36 -2.23 3.23
H 0.77 -1.70 1.08

Harmonic vibrations (cm^-1): 43, 86, 94, 163, 186, 284, 322, 408, 421, 446, 498, 547, 598, 621, 625, 662, 678, 703, 713, 729, 779, 793, 864, 947, 947, 997, 1003, 1011, 1017, 1045, 1084, 1105, 1156, 1175, 1198, 1242, 1288, 1321, 1351, 1371, 1484, 1525, 1597, 1602, 1637, 1661, 2184, 3186, 3196, 3204, 3212, 3215, 3305, 3464
Zero-point energy: 389 kJ/mol
Entropy at 298.15 K (vibrations below 60 cm^-1 counted as 60): 418.9 J/(mol K)
Rotational constants (GHz): 2.776, 0.415, 0.361

### CS(=O)(=O)[C@@H]1Cc2ccccc2[C@@H]1CC[C@H]1CS[C@H]2CCC[C@@H]2C1, C20H28O2S2

52
CS(=O)(=O)[C@@H]1Cc2ccccc2[C@@H]1CC[C@H]1CS[C@H]2CCC[C@@H]2C1
C -0.16 5.37 1.99
S -0.22 4.12 0.75
O 0.35 4.66 -0.45
O -1.56 3.59 0.72
C 0.85 2.85 1.40
C 2.35 3.19 1.34
C 2.95 1.81 1.43
C 4.25 1.46 1.77
C 4.60 0.11 1.80
C 3.65 -0.87 1.51
C 2.35 -0.51 1.16
C 2.01 0.83 1.12
C 0.69 1.47 0.72
C 0.54 1.54 -0.81
C 0.46 0.18 -1.48
C -0.65 -0.75 -0.97
C -2.03 -0.13 -1.10
S -3.29 -1.04 -0.16
C -2.67 -2.73 -0.40
C -3.78 -3.77 -0.55
C -3.10 -4.95 -1.29
C -1.77 -4.39 -1.85
C -1.88 -2.87 -1.70
C -0.57 -2.10 -1.69
H 0.86 5.72 2.10
H -0.55 4.98 2.92
H -0.79 6.18 1.62
H 0.54 2.75 2.44
H 2.59 3.68 0.40
H 2.66 3.84 2.15
H 4.99 2.21 2.01
H 5.60 -0.19 2.07
H 3.92 -1.91 1.55
H 1.62 -1.28 0.94
H -0.17 0.95 1.14
H 1.39 2.09 -1.23
H -0.35 2.12 -1.05
H 1.41 -0.35 -1.39
H 0.30 0.33 -2.56
H -0.49 -0.93 0.10
H -2.06 0.88 -0.69
H -2.32 -0.06 -2.15
H -2.02 -3.00 0.44
H -4.57 -3.35 -1.17
H -4.21 -4.06 0.40
H -3.74 -5.32 -2.09
H -2.91 -5.79 -0.62
H -1.58 -4.69 -2.88
H -0.93 -4.74 -1.25
H -2.52 -2.48 -2.50
H 0.21 -2.71 -1.22
H -0.24 -1.94 -2.72

Harmonic vibrations (cm^-1): 16, 25, 29, 41, 58, 65, 78, 87, 108, 144, 158, 163, 199, 208, 210, 239, 250, 269, 291, 306, 323, 336, 351, 367, 389, 413, 422, 442, 456, 495, 523, 526, 556, 567, 592, 608, 626, 642, 736, 740, 753, 759, 764, 770, 789, 792, 841, 853, 856, 883, 884, 898, 919, 925, 944, 952, 958, 967, 969, 986, 987, 1000, 1009, 1024, 1030, 1045, 1066, 1079, 1092, 1095, 1121, 1128, 1141, 1146, 1156, 1166, 1173, 1176, 1180, 1188, 1198, 1218, 1223, 1235, 1243, 1265, 1268, 1272, 1283, 1288, 1300, 1301, 1320, 1324, 1326, 1331, 1335, 1344, 1348, 1350, 1356, 1367, 1371, 1382, 1384, 1398, 1403, 1410, 1462, 1463, 1485, 1488, 1490, 1493, 1496, 1497, 1498, 1501, 1515, 1521, 1631, 1655, 3003, 3011, 3018, 3018, 3024, 3039, 3040, 3046, 3049, 3056, 3056, 3057, 3062, 3064, 3068, 3083, 3090, 3100, 3101, 3104, 3108, 3120, 3168, 3176, 3176, 3181, 3192, 3205
Zero-point energy: 1178 kJ/mol
Entropy at 298.15 K (vibrations below 60 cm^-1 counted as 60): 664.2 J/(mol K)
Rotational constants (GHz): 0.309, 0.121, 0.094

### CS(=O)(=O)[C@@H]1Cc2ccccc2[C@@H]1CC[C@H]1CS[C@H]2CCC[C@H]2C1, C20H28O2S2

52
CS(=O)(=O)[C@@H]1Cc2ccccc2[C@@H]1CC[C@H]1CS[C@H]2CCC[C@H]2C1
C -1.05 -0.49 5.59
S -1.18 -0.81 3.86
O -0.15 -1.75 3.51
O -2.55 -1.11 3.58
C -0.74 0.76 3.13
C -1.82 1.85 3.26
C -1.42 2.78 2.15
C -1.77 4.11 1.96
C -1.26 4.80 0.86
C -0.41 4.15 -0.03
C -0.06 2.82 0.15
C -0.58 2.13 1.24
C -0.40 0.68 1.62
C -1.33 -0.23 0.81
C -1.01 -0.25 -0.68
C 0.41 -0.68 -1.05
C 0.74 -2.06 -0.50
S 2.45 -2.55 -0.80
C 2.53 -2.28 -2.58
C 1.81 -3.31 -3.46
C 1.55 -2.58 -4.80
C 2.01 -1.12 -4.58
C 1.99 -0.93 -3.06
C 0.57 -0.65 -2.57
H -0.02 -0.23 5.84
H -1.33 -1.42 6.08
H -1.74 0.30 5.87
H 0.16 1.06 3.66
H -1.81 2.33 4.24
H -2.81 1.42 3.10
H -2.42 4.61 2.67
H -1.52 5.83 0.71
H -0.01 4.70 -0.88
H 0.60 2.33 -0.55
H 0.63 0.34 1.50
H -2.36 0.09 0.95
H -1.27 -1.25 1.21
H -1.21 0.73 -1.11
H -1.71 -0.94 -1.17
H 1.13 0.03 -0.62
H 0.05 -2.80 -0.91
H 0.64 -2.09 0.59
H 3.60 -2.31 -2.80
H 2.40 -4.21 -3.57
H 0.87 -3.60 -3.00
H 2.10 -3.04 -5.62
H 0.50 -2.62 -5.07
H 1.38 -0.40 -5.10
H 3.03 -0.98 -4.95
H 2.65 -0.12 -2.74
H -0.12 -1.38 -3.00
H 0.26 0.33 -2.94

Harmonic vibrations (cm^-1): 17, 28, 36, 60, 66, 77, 93, 108, 115, 152, 172, 195, 200, 212, 214, 240, 255, 274, 286, 298, 328, 346, 362, 368, 395, 419, 437, 443, 467, 494, 522, 523, 557, 590, 592, 606, 635, 667, 739, 742, 756, 762, 770, 778, 790, 794, 848, 856, 866, 876, 884, 889, 903, 915, 939, 944, 957, 962, 967, 986, 989, 1000, 1002, 1027, 1038, 1044, 1053, 1057, 1069, 1082, 1116, 1125, 1129, 1143, 1150, 1164, 1173, 1178, 1185, 1194, 1195, 1215, 1224, 1232, 1242, 1242, 1270, 1280, 1285, 1287, 1293, 1299, 1314, 1318, 1323, 1325, 1331, 1340, 1348, 1351, 1356, 1363, 1367, 1380, 1382, 1399, 1406, 1411, 1462, 1462, 1472, 1484, 1489, 1493, 1494, 1496, 1498, 1504, 1515, 1521, 1631, 1655, 3003, 3012, 3021, 3028, 3039, 3042, 3046, 3047, 3049, 3055, 3058, 3061, 3062, 3065, 3069, 3083, 3087, 3093, 3100, 3103, 3106, 3121, 3166, 3175, 3176, 3180, 3192, 3204
Zero-point energy: 1179 kJ/mol
Entropy at 298.15 K (vibrations below 60 cm^-1 counted as 60): 654.2 J/(mol K)
Rotational constants (GHz): 0.308, 0.122, 0.094